Conformers, computed (gas phase, atoms numbered as in the SMILES, hydrogens last, ±0.004 eV):

OC[C@@H]1C[C@H]1/C=C\CCl

| conformer | shape | ΔE (eV) |
| --- | --- | --- |
| 1 | H10-O1-C2-C3 55°; O1-C2-C3-C4 145°; C4-C5-C6-C7 140°; C6-C7-C8-Cl9 -101° | 0.000 |
| 2 | H10-O1-C2-C3 -64°; O1-C2-C3-C4 153°; C4-C5-C6-C7 136°; C6-C7-C8-Cl9 74° | 0.014 |
| 3 | H10-O1-C2-C3 171°; O1-C2-C3-C4 149°; C4-C5-C6-C7 119°; C6-C7-C8-Cl9 -111° | 0.030 |
| 4 | H10-O1-C2-C3 52°; O1-C2-C3-C4 -83°; C4-C5-C6-C7 -49°; C6-C7-C8-Cl9 111° | 0.062 |
| 5 | H10-O1-C2-C3 50°; O1-C2-C3-C4 -83°; C4-C5-C6-C7 119°; C6-C7-C8-Cl9 -109° | 0.065 |

OC[C@@H]1C[C@@H]1/C=C/F

| conformer | shape | ΔE (eV) |
| --- | --- | --- |
| 1 | H9-O1-C2-C3 -56°; O1-C2-C3-C4 148°; C4-C5-C6-C7 152° | 0.000 |
| 2 | H9-O1-C2-C3 176°; O1-C2-C3-C4 151°; C4-C5-C6-C7 30° | 0.044 |
| 3 | H9-O1-C2-C3 54°; O1-C2-C3-C4 -83°; C4-C5-C6-C7 30° | 0.054 |
| 4 | H9-O1-C2-C3 -175°; O1-C2-C3-C4 -81°; C4-C5-C6-C7 28° | 0.080 |
| 5 | H9-O1-C2-C3 68°; O1-C2-C3-C4 22°; C4-C5-C6-C7 -132° | 0.110 |

17
OC[C@@H]1C[C@@H]1/C=C/F conformer 1, 0.000 eV
O 1.2411 1.7474 1.1808
C 0.9499 1.5561 -0.1936
C 1.1150 0.1253 -0.6141
C 0.2406 -0.4499 -1.6873
C 0.0459 -0.8867 -0.2568
C -1.1639 -0.4817 0.4832
C -1.6694 -1.2176 1.4642
F -2.7748 -0.8399 2.1275
H 0.6789 1.1488 1.6791
H 1.6475 2.1917 -0.7358
H -0.0601 1.9052 -0.4302
H 2.1295 -0.2449 -0.5597
H 0.6680 -1.1573 -2.3805
H -0.5183 0.1968 -2.1052
H 0.4134 -1.8733 -0.0091
H -1.6697 0.4385 0.2197
H -1.2736 -2.1585 1.8177

17
OC[C@@H]1C[C@@H]1/C=C/F conformer 2, 0.044 eV
O -1.0815 1.4408 -1.6716
C -0.9923 0.0642 -1.3194
C 0.4509 -0.2682 -1.1285
C 0.8230 -1.3659 -0.1704
C 1.1284 0.0652 0.1777
C 0.3953 0.7823 1.2447
C -0.1052 0.1742 2.3094
F -0.7696 0.8541 3.2608
H -1.9990 1.6450 -1.8584
H -1.4152 -0.5618 -2.1102
H -1.5413 -0.1335 -0.3946
H 1.0602 -0.1615 -2.0149
H 1.6443 -2.0155 -0.4286
H 0.0122 -1.8486 0.3560
H 2.1650 0.3580 0.0748
H 0.2656 1.8526 1.1461
H -0.0407 -0.8814 2.5270

17
OC[C@@H]1C[C@@H]1/C=C/F conformer 3, 0.054 eV
O 0.5627 2.7828 0.3861
C -0.2996 1.6700 0.1957
C 0.0801 0.5136 1.0707
C 1.1753 -0.4130 0.6071
C -0.2446 -0.9044 0.6683
C -1.0188 -1.2079 -0.5577
C -0.4588 -1.6369 -1.6788
F -1.1941 -1.9150 -2.7678
H 1.4627 2.4741 0.2613
H -0.3063 1.3570 -0.8518
H -1.2973 2.0297 0.4421
H 0.0432 0.7215 2.1311
H 1.5903 -0.2200 -0.3728
H 1.8777 -0.7926 1.3323
H -0.4719 -1.5545 1.5032
H -2.0963 -1.1010 -0.5307
H 0.5958 -1.8033 -1.8382

17
OC[C@@H]1C[C@@H]1/C=C/F conformer 4, 0.080 eV
O -2.5758 -1.0111 -0.1378
C -1.1746 -1.1302 0.0852
C -0.7478 0.0275 0.9281
C -0.5019 1.3527 0.2658
C 0.6580 0.5745 0.8220
C 1.6763 -0.0526 -0.0518
C 1.9901 0.4155 -1.2505
F 2.9260 -0.1781 -2.0117
H -2.8702 -1.7876 -0.6161
H -0.6288 -1.1194 -0.8616
H -0.9491 -2.0707 0.5966
H -1.1898 0.0517 1.9144
H -0.8049 2.2512 0.7797
H -0.6255 1.3781 -0.8071
H 1.0548 0.9414 1.7598
H 2.2086 -0.9226 0.3137
H 1.5544 1.2795 -1.7288

OC[C@@H]1C[C@H]1/C=C/F

| conformer | shape | ΔE (eV) |
| --- | --- | --- |
| 1 | H9-O1-C2-C3 -55°; O1-C2-C3-C4 154°; C4-C5-C6-C7 99° | 0.000 |
| 2 | H9-O1-C2-C3 -53°; O1-C2-C3-C4 153°; C4-C5-C6-C7 -26° | 0.005 |
| 3 | H9-O1-C2-C3 50°; O1-C2-C3-C4 -83°; C4-C5-C6-C7 -27° | 0.007 |
| 4 | H9-O1-C2-C3 52°; O1-C2-C3-C4 -82°; C4-C5-C6-C7 98° | 0.011 |
| 5 | H9-O1-C2-C3 173°; O1-C2-C3-C4 153°; C4-C5-C6-C7 104° | 0.030 |

17
OC[C@@H]1C[C@H]1/C=C/F conformer 1, 0.000 eV
O -1.9410 1.5119 1.0170
C -1.5634 1.2420 -0.3240
C -0.1794 0.6756 -0.4229
C 0.1791 -0.1995 -1.5893
C 0.0028 -0.8040 -0.2176
C 1.1697 -1.3544 0.5075
C 1.8134 -0.6854 1.4529
F 2.8766 -1.2126 2.0821
H -1.8343 0.6993 1.5167
H -1.6292 2.1953 -0.8451
H -2.2719 0.5530 -0.7978
H 0.6042 1.3200 -0.0493
H -0.5844 -0.3975 -2.3276
H 1.1864 -0.1310 -1.9708
H -0.9151 -1.3684 -0.0947
H 1.5127 -2.3507 0.2572
H 1.5737 0.3064 1.8056

17
OC[C@@H]1C[C@H]1/C=C/F conformer 2, 0.005 eV
O 0.3153 -2.9168 0.0653
C -0.1361 -1.9362 0.9858
C 0.3336 -0.5570 0.6384
C -0.4838 0.6248 1.0737
C -0.4479 0.2410 -0.3794
C 0.2589 1.0684 -1.3813
C 0.4636 2.3688 -1.2324
F 1.1259 3.0839 -2.1565
H 0.0645 -2.6269 -0.8141
H -1.2302 -1.9386 1.0518
H 0.2540 -2.2430 1.9547
H 1.4064 -0.4186 0.6182
H -1.3970 0.4291 1.6161
H 0.0468 1.5109 1.3849
H -1.3414 -0.2520 -0.7466
H 0.6287 0.5909 -2.2804
H 0.1387 2.9713 -0.3981

17
OC[C@@H]1C[C@H]1/C=C/F conformer 3, 0.007 eV
O 1.6079 2.6978 -0.3416
C 0.7148 1.9624 0.4792
C 0.6132 0.5247 0.0704
C -0.3194 0.1544 -1.0537
C -0.6520 -0.2375 0.3593
C -0.5818 -1.6438 0.8126
C -0.7479 -2.6763 -0.0005
F -0.6629 -3.9404 0.4462
H 1.3677 2.5275 -1.2549
H -0.2846 2.4122 0.4674
H 1.1070 2.0501 1.4911
H 1.5313 -0.0445 0.1287
H -0.0005 -0.6149 -1.7397
H -0.9104 0.9440 -1.4963
H -1.4329 0.3484 0.8291
H -0.3885 -1.8388 1.8602
H -0.9610 -2.6253 -1.0574

17
OC[C@@H]1C[C@H]1/C=C/F conformer 4, 0.011 eV
O -1.1085 0.1291 -2.8175
C -0.1645 0.6039 -1.8714
C -0.2378 -0.1410 -0.5720
C -1.2903 0.2620 0.4281
C 0.1667 0.5560 0.6930
C 0.8759 -0.1487 1.7839
C 1.6354 -1.2165 1.5896
F 2.2507 -1.8320 2.6132
H -1.9674 0.1231 -2.3892
H -0.3064 1.6743 -1.6841
H 0.8102 0.4745 -2.3390
H -0.0343 -1.2005 -0.6425
H -1.9316 1.0971 0.1811
H -1.7488 -0.5186 1.0158
H 0.4423 1.5972 0.5769
H 0.7708 0.2304 2.7930
H 1.8377 -1.6904 0.6411

OC[C@@H]1C[C@H]1/C=C\F

| conformer | shape | ΔE (eV) |
| --- | --- | --- |
| 1 | H9-O1-C2-C3 -54°; O1-C2-C3-C4 153°; C4-C5-C6-C7 -148° | 0.000 |
| 2 | H9-O1-C2-C3 53°; O1-C2-C3-C4 -84°; C4-C5-C6-C7 -148° | 0.012 |
| 3 | H9-O1-C2-C3 175°; O1-C2-C3-C4 153°; C4-C5-C6-C7 -144° | 0.055 |
| 4 | H9-O1-C2-C3 58°; O1-C2-C3-C4 146°; C4-C5-C6-C7 34° | 0.106 |

17
OC[C@@H]1C[C@H]1/C=C\F conformer 1, 0.000 eV
O -0.2680 -0.8742 2.5929
C 0.1108 0.3897 2.0746
C 0.7162 0.2921 0.7070
C 0.6140 1.4579 -0.2249
C -0.2183 0.2236 -0.4807
C 0.1198 -0.6485 -1.6146
C -0.7550 -1.3486 -2.3241
F -2.0735 -1.3111 -2.0500
H -0.8365 -1.2954 1.9444
H 0.8282 0.7960 2.7858
H -0.7466 1.0715 2.0395
H 1.6104 -0.3137 0.6399
H 1.4391 1.6468 -0.8949
H 0.0968 2.3396 0.1238
H -1.2735 0.3087 -0.2590
H 1.1585 -0.7401 -1.9043
H -0.5225 -1.9943 -3.1553

17
OC[C@@H]1C[C@H]1/C=C\F conformer 2, 0.012 eV
O -0.0888 3.0455 -0.9159
C -0.7180 1.8598 -0.4561
C 0.2702 0.8329 0.0082
C 0.9083 -0.0664 -1.0098
C -0.1144 -0.6236 -0.0476
C 0.3301 -1.5245 1.0259
C -0.3863 -2.5204 1.5291
F -1.6254 -2.7945 1.0794
H 0.5575 2.7911 -1.5780
H -1.3488 1.4246 -1.2393
H -1.3672 2.1692 0.3610
H 0.8884 1.1326 0.8443
H 0.6036 0.0396 -2.0416
H 1.9375 -0.3581 -0.8637
H -1.0890 -0.8419 -0.4605
H 1.3148 -1.3770 1.4498
H -0.0725 -3.1888 2.3147

17
OC[C@@H]1C[C@H]1/C=C\F conformer 3, 0.055 eV
O -0.6607 1.7524 -1.8445
C 0.6246 1.3118 -1.4292
C 0.5194 0.8184 -0.0236
C 1.4813 -0.2270 0.4498
C 0.0328 -0.5874 0.2136
C -0.8286 -0.8610 1.3721
C -1.7917 -1.7715 1.4108
F -2.0679 -2.5537 0.3501
H -0.5823 2.1365 -2.7187
H 1.3479 2.1310 -1.4843
H 0.9838 0.4989 -2.0695
H 0.2034 1.5594 0.6985
H 1.8206 -0.1781 1.4733
H 2.2079 -0.6038 -0.2550
H -0.1807 -1.1673 -0.6725
H -0.6792 -0.2820 2.2743
H -2.4306 -1.9768 2.2547

17
OC[C@@H]1C[C@H]1/C=C\F conformer 4, 0.106 eV
O -2.6315 -0.8803 0.1309
C -1.4526 -1.1941 0.8587
C -0.2014 -0.6871 0.2080
C 0.9379 -0.2368 1.0696
C 0.1130 0.7839 0.3173
C 0.6617 1.5555 -0.8167
C 1.5455 1.1644 -1.7257
F 2.0891 -0.0720 -1.7196
H -2.5504 -1.2602 -0.7456
H -1.3792 -2.2735 1.0229
H -1.5761 -0.7200 1.8322
H 0.0707 -1.1571 -0.7281
H 0.8048 -0.2784 2.1410
H 1.9396 -0.4222 0.7179
H -0.5895 1.3404 0.9211
H 0.3066 2.5689 -0.9438
H 1.9120 1.7684 -2.5401